Vibrations of O=[N+]([O-])c1cccc(S(=O)(=O)NCBr)c1, C7H7BrN2O4S (calculated, isolated molecules, harmonic):

Frequencies (harmonic, cm-1): 16, 38, 50, 56, 107, 130, 173, 220, 244, 260, 298, 338, 376, 421, 428, 470, 499, 513, 542, 574, 578, 623, 672, 685, 746, 766, 805, 828, 894, 935, 954, 966, 1014, 1016, 1096, 1109, 1140, 1156, 1182, 1212, 1231, 1289, 1302, 1342, 1386, 1412, 1459, 1464, 1493, 1506, 1595, 1633, 1658, 3133, 3208, 3212, 3222, 3229, 3237, 3589
Zero-point energy: 94.0 kcal/mol
Entropy at 298.15 K (vibrations below 60 cm^-1 counted as 60): 503.5 J/(mol K)
Rotational constants (GHz): 0.541, 0.306, 0.249